# Isomers of C12H23NO2S (calculated, isolated molecules, 298.15 K, ±0.3 kcal/mol)

isomer	ΔH relative to the lowest isomer listed (kcal/mol)
CCO[C@@]12[C@H](CC)CSC[C@H]1NC[C@@H]2CO	8.3
CCO[C@@]12[C@@H](CO)CN[C@H]1CSC[C@@H]2CC	6.3
CCO[C@@]12[C@H](CC)CSC[C@@H]1NC[C@@H]2CO	8.4
CCO[C@@]12[C@@H](CO)CN[C@@H]1CSC[C@@H]2CC	0.0